# Reaction energies (computed, gas phase, 298.15 K, from a machine-learned potential, ±0.03 eV)

| reaction | type | reaction enthalpy (eV) | Gibbs energy of reaction (eV) |
| --- | --- | --- | --- |
| cyanomethylcyclobutane (N#CCC1CCC1) → N#CCC1=CCC1 + hydrogen ([H][H]) | reverse of the hydrogenation of the C=C bond | 1.404 | 0.998 |
| hydrogen cyanide (C#N) + CCC1C=C(C(F)F)C1 → N#CCC1C=C(C(F)F)C1 + methane (C) | reverse of the exchange of groups with methane | -0.399 | -0.381 |
| N#Cc1ccc(C2C=C(Cl)C2)c(Cl)c1 + hydrogen chloride (Cl) → N#Cc1ccc(C2C=C(Cl)C2)cc1 + chlorine (ClCl) | reverse of the chlorination of the aromatic ring | 1.239 | 1.205 |
| NC(=O)C1CC(F)C1 → NC(=O)C1=CC(F)C1 + hydrogen ([H][H]) | reverse of the hydrogenation of the C=C bond | 1.479 | 1.089 |
| NC(=O)C1CC(Br)(C2CO2)C1Br → NC(=O)C1C=C(C2CO2)C1 + bromine (BrBr) | reverse of the addition of bromine to the C=C bond | 1.500 | 0.973 |
| NC1(Cl)CC([N+](=O)[O-])C1 → NC1=CC([N+](=O)[O-])C1 + hydrogen chloride (Cl) | reverse of the addition of hydrogen chloride to the C=C bond | 0.706 | 0.217 |
| NC1(Cl)C=CC1 + hydrogen chloride (Cl) → NC1C=CC1 + chlorine (ClCl) | reverse of the chlorination of a saturated carbon | 1.521 | 1.496 |
| NCC1C=C(CCl)C1Cl + hydrogen chloride (Cl) → NCC1C=C(CCl)C1 + chlorine (ClCl) | reverse of the chlorination of a saturated carbon | 1.375 | 1.340 |